Computed bond lengths and angles (gas phase, atoms numbered as in the SMILES, hydrogens last)

**CC[C@@H]1CCC[C@@H](CCN2NC[C@@](CNO)(S(N)(=O)=O)[C@@H]2C#N)C1**

| bond | length (Å) |
| --- | --- |
| C1-C2 | 1.523 |
| C2-C3 | 1.531 |
| C3-C4 | 1.532 |
| C4-C5 | 1.526 |
| C5-C6 | 1.526 |
| C6-C7 | 1.528 |
| C7-C8 | 1.531 |
| C8-C9 | 1.518 |
| C9-N10 | 1.464 |
| N10-N11 | 1.452 |
| N11-C12 | 1.459 |
| C12-C13 | 1.543 |
| C13-C14 | 1.534 |
| C14-N15 | 1.456 |
| N15-O16 | 1.430 |
| C13-S17 | 1.798 |
| S17-N18 | 1.627 |
| S17=O19 | 1.433 |
| S17=O20 | 1.429 |
| C13-C21 | 1.538 |
| C21-C22 | 1.465 |
| C22#N23 | 1.156 |
| C7-C24 | 1.530 |
| C24-C3 | 1.532 |
| C21-N10 | 1.475 |
| C1-H25 | 1.089 |
| C1-H26 | 1.089 |
| C1-H27 | 1.091 |
| C2-H28 | 1.093 |
| C2-H29 | 1.092 |
| C3-H30 | 1.095 |
| C4-H31 | 1.094 |
| C4-H32 | 1.091 |
| C5-H33 | 1.091 |
| C5-H34 | 1.093 |
| C6-H35 | 1.093 |
| C6-H36 | 1.095 |
| C7-H37 | 1.095 |
| C8-H38 | 1.093 |
| C8-H39 | 1.092 |
| C9-H40 | 1.092 |
| C9-H41 | 1.098 |
| N11-H42 | 1.013 |
| C12-H43 | 1.091 |
| C12-H44 | 1.085 |
| C14-H45 | 1.095 |
| C14-H46 | 1.091 |
| N15-H47 | 1.013 |
| O16-H48 | 0.966 |
| N18-H49 | 1.009 |
| N18-H50 | 1.011 |
| C21-H51 | 1.096 |
| C24-H52 | 1.094 |
| C24-H53 | 1.094 |

| angle | value (degrees) |
| --- | --- |
| C1-C2-C3 | 113.6 |
| C2-C3-C4 | 113.4 |
| C2-C3-C24 | 111.9 |
| C4-C3-C24 | 109.2 |
| C3-C4-C5 | 112.4 |
| C4-C5-C6 | 110.8 |
| C5-C6-C7 | 111.2 |
| C6-C7-C8 | 113.2 |
| C6-C7-C24 | 109.9 |
| C8-C7-C24 | 112.4 |
| C7-C8-C9 | 114.9 |
| C8-C9-N10 | 111.0 |
| C9-N10-N11 | 110.5 |
| C9-N10-C21 | 110.3 |

**CC[C@@H]1CCC[C@@H](CCN2NC[C@](CNO)(S(N)(=O)=O)[C@@H]2C#N)C1**

| bond | length (Å) |
| --- | --- |
| C1-C2 | 1.523 |
| C2-C3 | 1.527 |
| C3-C4 | 1.528 |
| C4-C5 | 1.525 |
| C5-C6 | 1.525 |
| C6-C7 | 1.532 |
| C7-C8 | 1.531 |
| C8-C9 | 1.516 |
| C9-N10 | 1.465 |
| N10-N11 | 1.432 |
| N11-C12 | 1.452 |
| C12-C13 | 1.545 |
| C13-C14 | 1.532 |
| C14-N15 | 1.464 |
| N15-O16 | 1.437 |
| C13-S17 | 1.803 |
| S17-N18 | 1.630 |
| S17=O19 | 1.429 |
| S17=O20 | 1.429 |
| C13-C21 | 1.554 |
| C21-C22 | 1.468 |
| C22#N23 | 1.156 |
| C7-C24 | 1.532 |
| C24-C3 | 1.529 |
| C21-N10 | 1.482 |
| C1-H25 | 1.089 |
| C1-H26 | 1.089 |
| C1-H27 | 1.091 |
| C2-H28 | 1.093 |
| C2-H29 | 1.095 |
| C3-H30 | 1.096 |
| C4-H31 | 1.096 |
| C4-H32 | 1.092 |
| C5-H33 | 1.093 |
| C5-H34 | 1.091 |
| C6-H35 | 1.094 |
| C6-H36 | 1.092 |
| C7-H37 | 1.096 |
| C8-H38 | 1.091 |
| C8-H39 | 1.091 |
| C9-H40 | 1.091 |
| C9-H41 | 1.101 |
| N11-H42 | 1.013 |
| C12-H43 | 1.088 |
| C12-H44 | 1.090 |
| C14-H45 | 1.087 |
| C14-H46 | 1.092 |
| N15-H47 | 1.014 |
| O16-H48 | 0.960 |
| N18-H49 | 1.009 |
| N18-H50 | 1.011 |
| C21-H51 | 1.092 |
| C24-H52 | 1.096 |
| C24-H53 | 1.092 |

| angle | value (degrees) |
| --- | --- |
| C1-C2-C3 | 114.2 |
| C2-C3-C4 | 110.6 |
| C2-C3-C24 | 112.0 |
| C4-C3-C24 | 109.8 |
| C3-C4-C5 | 112.4 |
| C4-C5-C6 | 110.7 |
| C5-C6-C7 | 112.0 |
| C6-C7-C8 | 113.5 |
| C6-C7-C24 | 109.5 |
| C8-C7-C24 | 111.1 |
| C7-C8-C9 | 113.0 |
| C8-C9-N10 | 111.3 |
| C9-N10-N11 | 110.3 |
| C9-N10-C21 | 111.0 |

**NC(=O)[C@@H]1CN(C(F)(F)F)CCO1**

| bond | length (Å) |
| --- | --- |
| N1-C2 | 1.347 |
| C2=O3 | 1.216 |
| C2-C4 | 1.520 |
| C4-C5 | 1.517 |
| C5-N6 | 1.464 |
| N6-C7 | 1.401 |
| C7-F8 | 1.333 |
| C7-F9 | 1.330 |
| C7-F10 | 1.354 |
| N6-C11 | 1.464 |
| C11-C12 | 1.513 |
| C12-O13 | 1.419 |
| O13-C4 | 1.417 |
| N1-H14 | 1.002 |
| N1-H15 | 1.003 |
| C4-H16 | 1.096 |
| C5-H17 | 1.097 |
| C5-H18 | 1.085 |
| C11-H19 | 1.087 |
| C11-H20 | 1.096 |
| C12-H21 | 1.087 |
| C12-H22 | 1.094 |

| angle | value (degrees) |
| --- | --- |
| N1-C2-O3 | 124.6 |
| N1-C2-C4 | 115.3 |
| O3-C2-C4 | 120.1 |
| C2-C4-C5 | 109.9 |
| C2-C4-O13 | 110.0 |
| C5-C4-O13 | 111.1 |
| C4-C5-N6 | 107.8 |
| C5-N6-C7 | 113.4 |
| C5-N6-C11 | 110.7 |
| C7-N6-C11 | 113.4 |
| N6-C7-F8 | 110.7 |
| N6-C7-F9 | 110.9 |
| N6-C7-F10 | 114.0 |
| F8-C7-F9 | 108.4 |

**CC[C@H]1C=C[C@H](CCl)C=C1**

| bond | length (Å) |
| --- | --- |
| C1-C2 | 1.522 |
| C2-C3 | 1.540 |
| C3-C4 | 1.499 |
| C4=C5 | 1.333 |
| C5-C6 | 1.499 |
| C6-C7 | 1.528 |
| C7-Cl8 | 1.789 |
| C6-C9 | 1.501 |
| C9=C10 | 1.333 |
| C10-C3 | 1.498 |
| C1-H11 | 1.089 |
| C1-H12 | 1.090 |
| C1-H13 | 1.089 |
| C2-H14 | 1.092 |
| C2-H15 | 1.093 |
| C3-H16 | 1.097 |
| C4-H17 | 1.085 |
| C5-H18 | 1.083 |
| C6-H19 | 1.096 |
| C7-H20 | 1.087 |
| C7-H21 | 1.087 |
| C9-H22 | 1.084 |
| C10-H23 | 1.085 |

| angle | value (degrees) |
| --- | --- |
| C1-C2-C3 | 113.6 |
| C2-C3-C4 | 111.3 |
| C2-C3-C10 | 111.2 |
| C4-C3-C10 | 111.7 |
| C3-C4-C5 | 124.5 |
| C4-C5-C6 | 123.6 |
| C5-C6-C7 | 111.5 |
| C5-C6-C9 | 112.2 |
| C7-C6-C9 | 108.4 |
| C6-C7-Cl8 | 111.9 |
| C6-C9-C10 | 123.8 |
| C9-C10-C3 | 124.3 |

**N#CC[SiH2]O**

| bond | length (Å) |
| --- | --- |
| N1#C2 | 1.158 |
| C2-C3 | 1.453 |
| C3-Si4 | 1.889 |
| Si4-O5 | 1.631 |
| C3-H6 | 1.090 |
| C3-H7 | 1.090 |
| Si4-H8 | 1.468 |
| Si4-H9 | 1.473 |
| O5-H10 | 0.958 |

| angle | value (degrees) |
| --- | --- |
| N1-C2-C3 | 175.2 |
| C2-C3-Si4 | 108.8 |
| C3-Si4-O5 | 110.0 |

**C/N=C(/CC(C)(C)C)OC**

| bond | length (Å) |
| --- | --- |
| C1-N2 | 1.456 |
| N2=C3 | 1.267 |
| C3-C4 | 1.504 |
| C4-C5 | 1.546 |
| C5-C6 | 1.527 |
| C5-C7 | 1.526 |
| C5-C8 | 1.527 |
| C3-O9 | 1.370 |
| O9-C10 | 1.420 |
| C1-H11 | 1.091 |
| C1-H12 | 1.091 |
| C1-H13 | 1.086 |
| C4-H14 | 1.090 |
| C4-H15 | 1.089 |
| C6-H16 | 1.091 |
| C6-H17 | 1.090 |
| C6-H18 | 1.091 |
| C7-H19 | 1.091 |
| C7-H20 | 1.091 |
| C7-H21 | 1.088 |
| C8-H22 | 1.091 |
| C8-H23 | 1.092 |
| C8-H24 | 1.091 |
| C10-H25 | 1.085 |
| C10-H26 | 1.090 |
| C10-H27 | 1.088 |

| angle | value (degrees) |
| --- | --- |
| C1-N2-C3 | 117.3 |
| N2-C3-C4 | 120.3 |
| N2-C3-O9 | 119.7 |
| C4-C3-O9 | 119.9 |
| C3-C4-C5 | 114.5 |
| C4-C5-C6 | 111.4 |
| C4-C5-C7 | 110.3 |
| C4-C5-C8 | 107.4 |
| C6-C5-C7 | 109.3 |
| C6-C5-C8 | 109.2 |
| C7-C5-C8 | 109.1 |
| C3-O9-C10 | 119.7 |